Reaction thermochemistry, computed (isolated molecules, 298.15 K, ±0.9 kcal/mol)

{"reaction": "CC(=O)C(NC(=O)c1ccccc1)C1CC1 + CO (methanol) = COC(C)(O)C(NC(=O)c1ccccc1)C1CC1", "type": "addition of methanol to the carbonyl group", "heat_of_reaction_kcal_per_mol": -9.4, "gibbs_energy_of_reaction_kcal_per_mol": 4.8}